**Bond dissociation enthalpies (calculated, gas phase, 298.15 K, ±0.5 kcal/mol)**

**C=CC(C)CCOC(C)=O**

bond,radicals formed,bond dissociation enthalpy (kcal/mol)
C-H,[CH]=CC(C)CCOC(C)=O + [H],111.6
C-H,C=[C]C(C)CCOC(C)=O + [H],107.9
C-H,[CH2]C(C=C)CCOC(C)=O + [H],102.7
C-H,C=CC(C)[CH]COC(C)=O + [H],100.5
C-O,C=CC(C)CC[O] + C[C]=O,100.0
C-C,[CH]=C + C[CH]CCOC(C)=O,99.7
C-H,[CH2]C(=O)OCCC(C)C=C + [H],98.9
C-H,C=CC(C)C[CH]OC(C)=O + [H],98.3
C-C,C=CC(C)CCO[C]=O + [CH3],93.9
C-C,[CH2]C(C)C=C + [CH2]OC(C)=O,90.3
C-O,[CH2]CC(C)C=C + CC([O])=O,89.4
C-H,C=C[C](C)CCOC(C)=O + [H],83.1
C-C,C=C[CH]CCOC(C)=O + [CH3],75.5
C-C,C=C[CH]C + [CH2]COC(C)=O,75.1

**C=CC=C(C(C)=O)N(C)C**

bond,radicals formed,bond dissociation enthalpy (kcal/mol)
C-C,[CH]=C + [CH]=C(C(C)=O)N(C)C,115.2
C-H,[CH]=CC=C(C(C)=O)N(C)C + [H],111.7
C-H,C=C[C]=C(C(C)=O)N(C)C + [H],100.3
C-H,[CH2]C(=O)C(=CC=C)N(C)C + [H],95.1
C-H,C=[C]C=C(C(C)=O)N(C)C + [H],94.9
C-N,C=CC=[C]C(C)=O + C[N]C,91.4
C-H,[CH2]N(C)C(=CC=C)C(C)=O + [H],90.8
C-C,C=CC=[C]N(C)C + C[C]=O,86.9
C-C,C=CC=C([C]=O)N(C)C + [CH3],82.9
C-N,C=CC=C([N]C)C(C)=O + [CH3],62.4

**O=CN(CCc1ccccc1)CC1CO1**

bond,radicals formed,bond dissociation enthalpy (kcal/mol)
C-H,O=CN(CCc1[c]cccc1)CC1CO1 + [H],112.9
C-H,O=CN(CCc1cc[c]cc1)CC1CO1 + [H],112.8
C-H,O=CN(CCc1c[c]ccc1)CC1CO1 + [H],112.5
C-C,[CH2]CN(C=O)CC1CO1 + [c]1ccccc1,104.2
C-H,O=CN(CCc1ccccc1)CC1[CH]O1 + [H],103.6
C-H,O=CN(CCc1ccccc1)C[C]1CO1 + [H],103.1
C-N,O=C[N]CC1CO1 + [CH2]Cc1ccccc1,96.6
C-H,O=CN([CH]Cc1ccccc1)CC1CO1 + [H],95.3
C-N,[CH]=O + c1ccc(CC[N]CC2CO2)cc1,95.1
C-H,O=[C]N(CCc1ccccc1)CC1CO1 + [H],93.9
C-N,O=C[N]CCc1ccccc1 + [CH2]C1CO1,92.6
C-H,O=CN([CH]C1CO1)CCc1ccccc1 + [H],92.4
C-C,[CH2]N(C=O)CCc1ccccc1 + [CH]1CO1,90.0
C-H,O=CN(C[CH]c1ccccc1)CC1CO1 + [H],88.5
C-C,[CH2]N(C=O)CC1CO1 + [CH2]c1ccccc1,72.5